Relaxed molecules, calculated positions (Å). Atoms in no particular order

Positions:
C1 -1.695 -0.164 -2.020
F2 1.990 -1.223 2.176
H3 -2.302 0.253 -2.820
C4 0.822 0.581 1.214
C5 -0.273 0.312 -2.228
H6 1.741 1.130 1.019
F7 -2.192 0.256 -0.809
C8 1.038 -0.321 2.403
O9 0.143 -1.312 -0.137
H10 -1.712 -1.251 -2.057
H11 0.048 1.306 1.461
O12 0.401 0.719 -1.084
F13 1.424 0.415 3.453
C14 0.408 -0.154 -0.029
O15 0.233 0.415 -3.297
F16 -0.072 -0.966 2.754

Bonds of each atom but hydrogen, with their lengths:
C1: H3 1.087, C5 1.514, F7 1.375, H10 1.088
F2: C8 1.331
C4: H6 1.088, C8 1.508, H11 1.089, C14 1.502
C5: C1 1.514, O12 1.389, O15 1.187
F7: C1 1.375
C8: F2 1.331, C4 1.508, F13 1.339, F16 1.331
O9: C14 1.193
O12: C5 1.389, C14 1.369
F13: C8 1.339
C14: C4 1.502, O9 1.193, O12 1.369
O15: C5 1.187
F16: C8 1.331

Double bonds: C5=O15, O9=C14

SMILES: O=C(CF)OC(=O)CC(F)(F)F

Atoms in the order of the SMILES: O15, C5, C1, F7, O12, C14, O9, C4, C8, F2, F13, F16

---

Positions:
N1 1.597 -0.590 -1.610
H2 3.065 0.287 -0.328
H3 3.494 -1.254 -1.086
C4 2.973 -0.309 -1.242
H5 -1.863 -1.694 1.455
H6 -2.723 -0.147 -0.647
C7 3.657 0.403 -2.327
H8 -0.913 -0.967 -1.962
N9 4.206 0.979 -3.166
H10 -2.210 -1.453 3.254
H11 -0.633 1.485 0.918
C12 -1.912 0.302 2.139
H13 0.976 0.493 0.038
H14 -2.052 0.943 3.001
C15 -1.716 0.136 -0.362
H16 -2.327 1.836 0.734
C17 0.704 -0.104 -0.838
C18 -0.706 -0.345 -1.102
C19 -2.001 -1.018 2.288
C20 -1.615 1.013 0.845

Bonds of each atom but hydrogen, with their lengths:
N1: C4 1.452, C17 1.277
C4: N1 1.452, H2 1.095, H3 1.090, C7 1.467
C7: C4 1.467, N9 1.156
N9: C7 1.156
C12: H14 1.083, C19 1.331, C20 1.506
C15: H6 1.084, C18 1.341, C20 1.495
C17: N1 1.277, H13 1.094, C18 1.455
C18: H8 1.081, C15 1.341, C17 1.455
C19: H5 1.082, H10 1.080, C12 1.331
C20: H11 1.092, C12 1.506, C15 1.495, H16 1.094

Double bonds: N1=C17, C12=C19, C15=C18
Triple bond: C7#N9

SMILES: C=CC/C=C\C=N\CC#N

Atoms in the order of the SMILES: C19, C12, C20, C15, C18, C17, N1, C4, C7, N9